## Computed vibrations of CCO[C@]1(S(=O)(=O)Nc2nccs2)CCO[C@@H]1C(=O)CCCO, C13H20N2O6S2 (gas phase, harmonic)

Vibrational wavenumbers, cm⁻¹: 16, 29, 38, 49, 58, 71, 78, 83, 96, 118, 123, 130, 151, 170, 188, 193, 234, 249, 250, 253, 262, 279, 295, 309, 311, 335, 351, 369, 398, 439, 491, 502, 538, 546, 566, 589, 617, 642, 656, 684, 697, 713, 725, 782, 787, 822, 835, 872, 875, 886, 898, 900, 909, 915, 941, 947, 967, 1013, 1031, 1061, 1074, 1081, 1107, 1122, 1128, 1150, 1173, 1178, 1182, 1186, 1193, 1200, 1202, 1228, 1234, 1260, 1272, 1280, 1302, 1310, 1315, 1333, 1338, 1354, 1373, 1379, 1393, 1403, 1409, 1424, 1436, 1454, 1484, 1485, 1487, 1492, 1502, 1508, 1529, 1530, 1535, 1555, 1782, 3003, 3046, 3046, 3050, 3054, 3058, 3067, 3074, 3090, 3102, 3108, 3108, 3115, 3129, 3134, 3137, 3233, 3263, 3573, 3863
Zero-point energy: 897 kJ/mol
Entropy at 298.15 K (vibrations below 60 cm^-1 counted as 60): 685.1 J/(mol K)
Rotational constants (GHz): 0.304, 0.212, 0.172